## Calculated enthalpies of isomers (gas phase, 298.15 K)

### C18H28N2O2 (±0.014 eV)

isomer: ΔH relative to the lowest isomer listed (eV)
CN(c1nc2c(o1)CCC2)[C@@H]1CCC[C@@H]2OCCCC[C@@H]2C1: 0.071
CN(c1nc2c(o1)CCC2)[C@@H]1CCC[C@H]2OCCCC[C@H]2C1: 0.031
CN(c1nc2c(o1)CCC2)[C@@H]1CCC[C@@H]2OCCCC[C@H]2C1: 0.027
CN(c1nc2c(o1)CCC2)[C@@H]1CCC[C@H]2OCCCC[C@@H]2C1: 0.000

### C14H16O (±0.011 eV)

C=C(C)/C=C\[C@@H]1C[C@@H]1Oc1ccccc1: 0.181
C=C(C)/C=C\[C@@H]1C[C@H]1Oc1ccccc1: 0.137
C=C(C)/C=C/[C@@H]1C[C@@H]1Oc1ccccc1: 0.006
C=C(C)/C=C/[C@@H]1C[C@H]1Oc1ccccc1: 0.000

### C15H22N2O2S (±0.013 eV)

CC(C)(CS)[C@@H]1N[C@H]2c3cccnc3CC[C@]2(O)CO1: 0.298
CC(C)(CS)[C@@H]1N[C@@H]2c3cccnc3CC[C@]2(O)CO1: 0.077
CC(C)(CS)[C@@H]1N[C@H]2c3cccnc3CC[C@@]2(O)CO1: 0.007
CC(C)(CS)[C@@H]1N[C@@H]2c3cccnc3CC[C@@]2(O)CO1: 0.000

### C9H15NO (±0.009 eV)

C=C[C@@H](N)C[C@@H](C=C)C(C)=O: 0.065
C=C[C@@H](N)C[C@H](C=C)C(C)=O: 0.000

### C12H15N5O2 (±0.04 eV)

O=[N+]([O-])c1nc(C#C[C@@]23CCCN[C@@H]2CCC3)n[nH]1: 5.297
C#C[C@@H](CN(COCC)c1cocn1)c1c[nH]nn1: 4.387
NN[C@@H]1Cc2onnc2[C@H](COc2ccccc2)N1: 3.555
NC(=O)c1nnc(C#C[C@@H]2NCC[C@H]3CNC[C@H]32)o1: 2.875
NC(=O)[C@@H]1CN[C@@H](/C=N/O)[C@H]2c3ccnnc3C[C@H]21: 2.454
CN(C)c1nccc(C(=O)Nc2ccn(CO)c2)n1: 0.450
CCOc1cc(NC(=O)[C@@H]2C[C@@H](C#N)CN2)ncn1: 0.149
O=C(Nc1cccc2ocnc12)N[C@@H]1CCNCN1: 0.000

### C18H17N3O2S (±0.04 eV)

c1cc(Oc2ccc(Oc3ccncn3)[nH]2)c2c(c1)SCCCC2: 1.216
O=C(Oc1ccsc1)[C@@H]1CCCc2nc3cccnc3nc2CC1: 0.447
C[C@@H](c1ccnc(NS(=O)(=O)c2ccccc2)c1)c1ccccn1: 0.351
CC(=O)Nc1cc(Sc2ccccc2)ncc1CCc1ncco1: 0.114
O=S(=O)(N[C@@H]1CCCc2cncnc21)c1ccc2ccccc2c1: 0.000